Binding of pairs of molecules, calculated (gas phase, best geometry found, against the relaxed molecules far apart, from a machine-learned potential, ±0.4 kJ/mol)

pair,binding energy (kJ/mol),closest contact
C[C@@H]1C[C@@H]1Br with acetylene (C#C),11.7,H···H 2.84 Å
N#C[C@@H](Cl)C[SiH3] with ethylene (C=C),13.9,H···C 2.92 Å
Oc1ccon1 with ethylene oxide (C1CO1),47.5,H···O 1.72 Å